Relaxed molecules: calculated positions (Å); atoms in the order of the SMILES, hydrogens last

## FCC(=S)Cc1ccco1

atom,x (Å),y (Å),z (Å)
F1,-2.235,1.197,0.354
C2,-2.236,-0.189,0.315
C3,-1.225,-0.752,1.279
S4,-1.475,-2.192,1.970
C5,0.030,0.065,1.464
C6,0.775,0.178,0.181
C7,0.925,1.172,-0.731
C8,1.725,0.632,-1.789
C9,1.992,-0.649,-1.438
O10,1.418,-0.947,-0.242
H11,-1.972,-0.493,-0.699
H12,-3.234,-0.544,0.559
H13,-0.248,1.069,1.784
H14,0.646,-0.401,2.230
H15,0.507,2.161,-0.658
H16,2.057,1.130,-2.682
H17,2.551,-1.440,-1.900

Bonds of each atom but hydrogen, with their lengths:
F1: C2 1.387
C2: F1 1.387, C3 1.506, H11 1.091, H12 1.087
C3: C2 1.506, S4 1.617, C5 1.509
S4: C3 1.617
C5: C3 1.509, C6 1.488, H13 1.090, H14 1.088
C6: C5 1.488, C7 1.357, O10 1.363
C7: C6 1.357, C8 1.432, H15 1.076
C8: C7 1.432, C9 1.355, H16 1.075
C9: C8 1.355, O10 1.360, H17 1.073
O10: C6 1.363, C9 1.360

Double bond: C3=S4
Aromatic bonds: C6:C7, C6:O10, C7:C8, C8:C9, C9:O10

## C=CC(=C)CO/C=C\[Si](C)(C)C

atom,x (Å),y (Å),z (Å)
C1,-2.485,-0.293,1.797
C2,-3.176,-0.368,0.653
C3,-2.784,-1.151,-0.517
C4,-3.562,-1.197,-1.607
C5,-1.498,-1.928,-0.476
O6,-0.349,-1.095,-0.321
C7,-0.054,-0.325,-1.406
C8,0.950,0.556,-1.383
Si9,2.041,0.877,0.091
C10,1.027,1.571,1.499
C11,3.338,2.125,-0.416
C12,2.876,-0.703,0.635
H13,-2.848,0.300,2.623
H14,-1.543,-0.805,1.927
H15,-4.107,0.180,0.560
H16,-4.499,-0.658,-1.649
H17,-3.282,-1.778,-2.474
H18,-1.398,-2.528,-1.384
H19,-1.479,-2.597,0.383
H20,-0.689,-0.494,-2.270
H21,1.100,1.094,-2.312
H22,1.638,1.709,2.394
H23,0.205,0.900,1.745
H24,0.599,2.537,1.230
H25,2.879,3.062,-0.739
H26,3.948,1.750,-1.238
H27,4.005,2.352,0.417
H28,3.494,-1.110,-0.166
H29,3.517,-0.529,1.501
H30,2.135,-1.456,0.902

Bonds of each atom but hydrogen, with their lengths:
C1: C2 1.339, H13 1.080, H14 1.080
C2: C1 1.339, C3 1.461, H15 1.084
C3: C2 1.461, C4 1.340, C5 1.503
C4: C3 1.340, H16 1.082, H17 1.081
C5: C3 1.503, O6 1.428, H18 1.093, H19 1.089
O6: C5 1.428, C7 1.363
C7: O6 1.363, C8 1.336, H20 1.085
C8: C7 1.336, Si9 1.862, H21 1.084
Si9: C8 1.862, C10 1.869, C11 1.870, C12 1.868
C10: Si9 1.869, H22 1.092, H23 1.089, H24 1.090
C11: Si9 1.870, H25 1.092, H26 1.090, H27 1.091
C12: Si9 1.868, H28 1.090, H29 1.091, H30 1.090

Double bonds: C1=C2, C3=C4, C7=C8

C7=C8 Z: O6 and Si9 on the same side

## C/C(CP(C)C)=N\O

atom,x (Å),y (Å),z (Å)
C1,-2.084,-0.916,-0.941
C2,-0.829,-0.127,-1.151
C3,0.458,-0.583,-0.547
P4,0.424,-0.451,1.305
C5,2.171,-0.919,1.622
C6,0.569,1.372,1.450
N7,-0.785,0.969,-1.810
O8,-2.065,1.311,-2.295
H9,-2.538,-1.159,-1.900
H10,-1.875,-1.827,-0.388
H11,-2.811,-0.324,-0.384
H12,1.284,0.005,-0.950
H13,0.623,-1.637,-0.788
H14,2.309,-1.981,1.419
H15,2.407,-0.745,2.670
H16,2.862,-0.344,1.003
H17,1.411,1.758,0.874
H18,0.696,1.641,2.499
H19,-0.346,1.839,1.088
H20,-1.883,2.121,-2.775

Bonds of each atom but hydrogen, with their lengths:
C1: C2 1.497, H9 1.089, H10 1.086, H11 1.091
C2: C1 1.497, C3 1.493, N7 1.280
C3: C2 1.493, P4 1.857, H12 1.091, H13 1.094
P4: C3 1.857, C5 1.836, C6 1.834
C5: P4 1.836, H14 1.090, H15 1.088, H16 1.091
C6: P4 1.834, H17 1.091, H18 1.090, H19 1.089
N7: C2 1.280, O8 1.411
O8: N7 1.411, H20 0.959

Double bond: C2=N7

C2=N7 E: C3 and O8 on opposite sides

## C=C(/C=C/Cl)c1ccc(C(F)(F)F)cc1

atom,x (Å),y (Å),z (Å)
C1,-1.257,-2.657,1.147
C2,-1.275,-1.318,1.079
C3,-2.273,-0.546,1.812
C4,-2.339,0.787,1.779
Cl5,-3.529,1.669,2.655
C6,-0.279,-0.583,0.255
C7,0.935,-0.177,0.809
C8,1.868,0.507,0.042
C9,1.587,0.792,-1.289
C10,2.571,1.574,-2.108
F11,3.831,1.359,-1.716
F12,2.498,1.265,-3.407
F13,2.354,2.894,-2.011
C14,0.377,0.402,-1.853
C15,-0.552,-0.283,-1.080
H16,-1.980,-3.192,1.747
H17,-0.521,-3.234,0.606
H18,-2.990,-1.100,2.408
H19,-1.664,1.408,1.212
H20,1.148,-0.406,1.844
H21,2.812,0.810,0.471
H22,0.168,0.622,-2.890
H23,-1.493,-0.592,-1.513

Bonds of each atom but hydrogen, with their lengths:
C1: C2 1.341, H16 1.081, H17 1.080
C2: C1 1.341, C3 1.459, C6 1.487
C3: C2 1.459, C4 1.335, H18 1.085
C4: C3 1.335, Cl5 1.721, H19 1.078
Cl5: C4 1.721
C6: C2 1.487, C7 1.395, C15 1.395
C7: C6 1.395, C8 1.388, H20 1.081
C8: C7 1.388, C9 1.390, H21 1.080
C9: C8 1.390, C10 1.500, C14 1.391
C10: C9 1.500, F11 1.337, F12 1.337, F13 1.341
F11: C10 1.337
F12: C10 1.337
F13: C10 1.341
C14: C9 1.391, C15 1.389, H22 1.080
C15: C6 1.395, C14 1.389, H23 1.081

Double bonds: C1=C2, C3=C4
Aromatic bonds: C6:C7, C6:C15, C7:C8, C8:C9, C9:C14, C14:C15

C3=C4 E: C2 and Cl5 on opposite sides